Calculated conformers (gas phase, atoms numbered as in the SMILES, hydrogens last, ±0.4 kJ/mol):

**Nc1ccc(/C=C/[C@H](O)CO)cc1**

{"conformer": "1", "shape": "H14-N1-C2-C3 157°; C4-C5-C6-C7 -173°; C6-C7-C8-O9 -113°; C7-C8-O9-H21 42°; C7-C8-C10-O11 61°", "energy_above_the_lowest_kj_per_mol": 0.0}
{"conformer": "2", "shape": "H14-N1-C2-C3 -157°; C4-C5-C6-C7 -9°; C6-C7-C8-O9 7°; C7-C8-O9-H21 -85°; C7-C8-C10-O11 68°; hydrogen bond O9-H···O11 2.24 Å", "energy_above_the_lowest_kj_per_mol": 1.0}
{"conformer": "3", "shape": "H14-N1-C2-C3 157°; C4-C5-C6-C7 9°; C6-C7-C8-O9 12°; C7-C8-O9-H21 66°; C7-C8-C10-O11 -176°", "energy_above_the_lowest_kj_per_mol": 1.6}
{"conformer": "4", "shape": "H14-N1-C2-C3 -155°; C4-C5-C6-C7 -174°; C6-C7-C8-O9 4°; C7-C8-O9-H21 -169°; C7-C8-C10-O11 -179°; hydrogen bond O9-H···O11 2.24 Å", "energy_above_the_lowest_kj_per_mol": 3.8}
{"conformer": "5", "shape": "H14-N1-C2-C3 -156°; C4-C5-C6-C7 4°; C6-C7-C8-O9 -130°; C7-C8-O9-H21 -166°; C7-C8-C10-O11 175°; hydrogen bond O9-H···O11 2.19 Å", "energy_above_the_lowest_kj_per_mol": 4.2}

**Nc1ccc(/C=C\[C@H](O)CO)cc1**

{"conformer": "1", "shape": "H14-N1-C2-C3 -156°; C4-C5-C6-C7 -35°; C6-C7-C8-O9 -133°; C7-C8-O9-H21 66°; C7-C8-C10-O11 178°", "energy_above_the_lowest_kj_per_mol": 0.0}
{"conformer": "2", "shape": "H14-N1-C2-C3 157°; C4-C5-C6-C7 -36°; C6-C7-C8-O9 -133°; C7-C8-O9-H21 66°; C7-C8-C10-O11 178°; hydrogen bond O11-H···O9 2.25 Å", "energy_above_the_lowest_kj_per_mol": 0.1}
{"conformer": "3", "shape": "H14-N1-C2-C3 -157°; C4-C5-C6-C7 -146°; C6-C7-C8-O9 -97°; C7-C8-O9-H21 -160°; C7-C8-C10-O11 175°; hydrogen bond O9-H···O11 2.22 Å", "energy_above_the_lowest_kj_per_mol": 3.8}
{"conformer": "4", "shape": "H14-N1-C2-C3 157°; C4-C5-C6-C7 -40°; C6-C7-C8-O9 -127°; C7-C8-O9-H21 48°; C7-C8-C10-O11 60°", "energy_above_the_lowest_kj_per_mol": 4.5}
{"conformer": "5", "shape": "H14-N1-C2-C3 -158°; C4-C5-C6-C7 35°; C6-C7-C8-O9 -96°; C7-C8-O9-H21 -166°; C7-C8-C10-O11 178°; hydrogen bond O9-H···O11 2.20 Å", "energy_above_the_lowest_kj_per_mol": 4.5}

**SCSCC1CCC1**

{"conformer": "1", "shape": "H9-S1-C2-S3 -56°; S1-C2-S3-C4 -58°; C2-S3-C4-C5 -63°; S3-C4-C5-C6 -62°", "energy_above_the_lowest_kj_per_mol": 0.0}
{"conformer": "2", "shape": "H9-S1-C2-S3 55°; S1-C2-S3-C4 59°; C2-S3-C4-C5 74°; S3-C4-C5-C6 180°", "energy_above_the_lowest_kj_per_mol": 0.5}
{"conformer": "3", "shape": "H9-S1-C2-S3 -58°; S1-C2-S3-C4 -65°; C2-S3-C4-C5 174°; S3-C4-C5-C6 -68°", "energy_above_the_lowest_kj_per_mol": 2.3}
{"conformer": "4", "shape": "H9-S1-C2-S3 59°; S1-C2-S3-C4 66°; C2-S3-C4-C5 -179°; S3-C4-C5-C6 -66°", "energy_above_the_lowest_kj_per_mol": 2.6}
{"conformer": "5", "shape": "H9-S1-C2-S3 -164°; S1-C2-S3-C4 71°; C2-S3-C4-C5 72°; S3-C4-C5-C6 171°", "energy_above_the_lowest_kj_per_mol": 5.6}